# Conformers, computed (isolated molecules, atoms numbered as in the SMILES, hydrogens last, from a machine-learned potential, ±0.004 eV)

## Cl[C@@H]1CCC[C@@H](Cl)C1

conformer: shape | energy above the lowest (eV)
- 1: Cl1 on C2 axial; Cl7 on C6 equatorial | 0.000
- 2: differs in other angles | 0.290

## C[Si](C)(C)CC(=O)/C=C(\O)C(=O)O

- 1: C1-Si2-C5-C6 62°; Si2-C5-C6-O7 -87°; C5-C6-C8-C9 -179°; C8-C9-O10-H26 0°; C8-C9-C11-O12 -1°; hydrogen bond O10-H···O7 1.62 Å | 0.000
- 2: C1-Si2-C5-C6 -55°; Si2-C5-C6-O7 -86°; C5-C6-C8-C9 -177°; C8-C9-O10-H26 0°; C8-C9-C11-O12 0°; hydrogen bond O10-H···O7 1.62 Å | 0.001
- 3: C1-Si2-C5-C6 -60°; Si2-C5-C6-O7 -88°; C5-C6-C8-C9 -178°; C8-C9-O10-H26 0°; C8-C9-C11-O12 0°; hydrogen bond O10-H···O7 1.66 Å | 0.046
- 4: C1-Si2-C5-C6 -55°; Si2-C5-C6-O7 90°; C5-C6-C8-C9 178°; C8-C9-O10-H26 0°; C8-C9-C11-O12 -180°; hydrogen bond O10-H···O7 1.66 Å | 0.078

## O=C(O)c1ccc(NO)cc1NCc1cscn1

- 1: O1-C2-O3-H19 0°; O1-C2-C4-C5 -180°; C6-C7-N8-O9 -159°; C7-N8-O9-H23 -120°; C10-C11-N12-C13 0°; hydrogen bond N12-H···O1 1.87 Å | 0.000
- 2: O1-C2-O3-H19 0°; O1-C2-C4-C5 -180°; C6-C7-N8-O9 161°; C7-N8-O9-H23 120°; C10-C11-N12-C13 -3°; hydrogen bond N12-H···O1 1.87 Å | 0.004
- 3: O1-C2-O3-H19 0°; O1-C2-C4-C5 178°; C6-C7-N8-O9 -28°; C7-N8-O9-H23 121°; C10-C11-N12-C13 -9°; hydrogen bond N12-H···O1 1.87 Å | 0.085
- 4: O1-C2-O3-H19 0°; O1-C2-C4-C5 -178°; C6-C7-N8-O9 -160°; C7-N8-O9-H23 -122°; C10-C11-N12-C13 9°; hydrogen bond N12-H···O1 1.90 Å | 0.099

## O=C(C(=O)C(F)(F)F)C1CCC1

- 1: O1-C2-C3-O4 180°; C2-C3-C5-F6 -179°; O1-C2-C9-C10 -100° | 0.000
- 2: O1-C2-C3-O4 178°; C2-C3-C5-F6 60°; O1-C2-C9-C10 -2° | 0.013

## NC(=O)c1cc([N+](=O)[O-])c2nc[nH]c2c1

- 1: H16-N1-C2-O3 -162°; N1-C2-C4-C5 15°; C5-C6-N7-O8 156° | 0.000
- 2: H16-N1-C2-O3 10°; N1-C2-C4-C5 158°; C5-C6-N7-O8 148° | 0.088

## O=C(Nc1ccccc1)C1Cc2ccccc2C1

- 1: O1-C2-N3-C4 0°; C2-N3-C4-C5 0°; O1-C2-C10-C11 121° | 0.000
- 2: O1-C2-N3-C4 0°; C2-N3-C4-C5 -176°; O1-C2-C10-C11 58° | 0.014
- 3: O1-C2-N3-C4 1°; C2-N3-C4-C5 -2°; O1-C2-C10-C11 -108° | 0.070